**Geometry, calculated (isolated molecules, Å, at the energy minimum)**

31
C8H15ClN3O3P
H 0.6957 -3.2857 1.7725
H 1.0119 3.7039 -0.7028
P 0.7771 -2.0692 -0.3132
C 0.2650 0.2175 1.1570
H 0.3940 0.8436 -1.4505
H 0.1123 -3.4588 -2.1693
H 2.2328 0.2659 0.3234
H -0.0609 -1.7495 -2.5644
N -0.8877 1.0247 1.5628
N -0.2668 -0.8406 0.3109
C 0.3062 2.8809 -0.8230
C -1.3651 1.9131 0.5491
H -0.8443 3.8873 -1.9954
Cl -2.9284 2.5703 1.0801
C -0.2424 -2.4999 -1.7905
H 0.8620 -4.3786 0.3952
H -1.1137 -1.1948 0.7428
H 1.9213 1.6885 -1.5141
O -1.6303 -2.6457 -1.5331
O -0.5174 3.0072 0.3257
H -1.9833 -1.7668 -1.3764
N 1.2799 -0.8163 3.3705
O -0.4375 3.0169 -1.9994
C 0.8268 -0.3399 2.4187
C 0.3503 -3.4876 0.7595
H -0.7242 -3.6712 0.7633
H -0.6901 1.5493 2.4067
H 1.7587 1.7564 1.1234
C 1.0272 1.5457 -0.9087
C 1.4131 0.9715 0.4493
H -1.5422 1.3619 -0.3700

Structure: C[P@@](CO)N[C@@]1(C#N)CC[C@@H](O)O[C@H](Cl)N1

31
C8H15ClN3O3P
H 0.9860 -0.6645 2.0818
H -0.9149 -1.9920 1.6986
C -0.9489 2.3644 1.3165
C -0.0536 -2.3137 1.1154
N -1.5505 0.0097 -0.0752
C 1.1980 -1.6545 1.6759
H 0.5540 -2.4642 -0.9463
H -2.3362 -0.5997 -0.2502
C -1.5223 2.5138 -1.4234
H 2.4879 -2.0780 3.0328
O 1.7195 -2.5013 2.6429
H 2.7971 0.3756 0.1246
C -0.2580 -2.0298 -0.3655
Cl 2.7168 -0.9377 -1.8031
H -1.3234 3.3646 1.5384
O -0.1033 2.5141 -1.6283
C 2.0874 -0.3986 -0.1593
P -2.0895 1.6275 0.0906
H -1.8712 3.5458 -1.3251
H -0.9983 1.7736 2.2293
H 0.0592 2.2439 -2.5360
H 0.0613 -3.3892 1.2478
N -0.6050 -0.2017 -3.3099
H 0.8289 1.1249 -0.5760
C -0.3435 -0.5367 -0.6902
H -1.1830 -2.4932 -0.7119
O 2.1984 -1.5158 0.6565
C -0.4506 -0.3847 -2.1772
N 0.8067 0.1879 -0.1852
H 0.0837 2.4399 0.9899
H -2.0330 2.0693 -2.2784

Structure: C[P@@](CO)N[C@]1(C#N)CC[C@@H](O)O[C@@H](Cl)N1

25
C8H13NO3
H 2.3685 -4.2746 -2.7118
H -1.9250 -1.2020 0.0731
C 1.4480 -1.6992 -0.8298
H 0.8520 -3.9849 -2.2084
C -1.4832 4.3183 2.4490
H -2.4883 1.1277 0.4567
H 2.2162 -3.6284 -0.3108
C -0.5760 0.3982 -0.2001
O -0.4003 -3.1534 -0.4173
C -0.9754 2.4925 1.0887
N 1.7426 -3.5446 -2.4008
H -2.3614 4.9025 2.6961
C -0.9170 -0.8929 -0.1776
C 0.0097 -2.0071 -0.4740
H -1.0697 3.8490 3.3374
H 1.4595 -1.0163 -1.6813
H 1.8977 -1.1690 0.0139
O -1.9347 3.3197 1.5252
H 3.2830 -2.6586 -1.3259
C 2.2442 -2.9460 -1.1660
H -1.7481 2.0725 -0.8168
H -0.7220 4.9414 1.9876
H 0.4380 0.6940 -0.4361
O 0.1754 2.5569 1.4356
C -1.5337 1.5043 0.0932

Structure: COC(=O)C/C=C/C(=O)CCN